Calculated enthalpies of isomers of C5H6N2O3 (isolated molecules, 298.15 K, ±0.009 eV):

| isomer | ΔH relative to the lowest isomer listed (eV) |
| --- | --- |
| N#C[C@@H]1C[C@@H]([N+](=O)[O-])CO1 | 0.000 |
| N#C[C@@H]1C[C@H]([N+](=O)[O-])CO1 | 0.066 |